## Computed tautomers (gas phase, 298.15 K, from a machine-learned potential, ±0.6 kcal/mol)

tautomer A	tautomer B	ΔH (A to B) (kcal/mol)	ΔG (A to B) (kcal/mol)	B at equilibrium (%)
O=C(C=CCC1CC1)CC(F)(F)F	OC(=CC(F)(F)F)CC=CC1CC1	10.1	10.3	<1
O=C(C=CCC1CC1)CC(F)(F)F	O=C(CC=CC1CC1)CC(F)(F)F	2.0	1.9	4
O=C(C=CCC1CC1)CC(F)(F)F	OC(C=CCC1CC1)=CC(F)(F)F	7.2	7.4	<1
O=C(C=CCC1CC1)CC(F)(F)F	OC(=CC=CC1CC1)CC(F)(F)F	5.0	5.5	<1
O=C(C=CCC1CC1)CCc1ccccc1	OC(=CCc1ccccc1)CC=CC1CC1	11.4	11.8	<1
O=C(C=CCC1CC1)CCc1ccccc1	OC(=CC=CC1CC1)CCc1ccccc1	6.9	7.4	<1
O=C(C=CCC1CC1)CCc1ccccc1	OC(C=CCC1CC1)=CCc1ccccc1	9.0	9.5	<1
O=C(C=CCC1CC1)CCc1ccccc1	O=C(CC=CC1CC1)CCc1ccccc1	-1.0	-0.5	70
O=C(C=CCC1CC1)C[N+](=O)[O-]	O=[N+]([O-])C=C(O)CC=CC1CC1	0.9	1.9	4
O=C(C=CCC1CC1)C[N+](=O)[O-]	[O-][N+](O)=C=C(O)C=CCC1CC1	48.5	48.0	<1
O=C(C=CCC1CC1)C[N+](=O)[O-]	O=C(C=CCC1CC1)C=[N+]([O-])O	2.4	3.6	<1
O=C(C=CCC1CC1)C[N+](=O)[O-]	[O-][N+](O)=CC(O)=CC=CC1CC1	8.7	9.3	<1